**Computed conformers (gas phase, atoms numbered as in the SMILES, hydrogens last, ±0.1 kcal/mol)**

C[C@@H](NN)[C@@H]1N[C@H](Br)[C@@H](F)C[C@@H]1C(=O)[C@H]1CCCS[C@H]1F

| conformer | shape | ΔE (kcal/mol) |
| --- | --- | --- |
| 1 | C1-C2-N3-N4 -75°; C2-N3-N4-H27 -158°; C1-C2-C5-N6 -71°; C11-C12-C13-O14 -44°; C12-C13-C15-C16 169° | 0.00 |
| 2 | C1-C2-N3-N4 -157°; C2-N3-N4-H27 -162°; C1-C2-C5-N6 -177°; C11-C12-C13-O14 25°; C12-C13-C15-C16 165°; C2 on C5 equatorial; Br8 on C7 equatorial; F10 on C9 equatorial; C13 on C12 axial; C13 on C15 equatorial; F21 on C20 axial | 1.25 |
| 3 | C1-C2-N3-N4 -140°; C2-N3-N4-H27 -56°; C1-C2-C5-N6 -158°; C11-C12-C13-O14 -46°; C12-C13-C15-C16 165°; C2 on C5 equatorial; Br8 on C7 equatorial; F10 on C9 equatorial; C13 on C12 axial; C13 on C15 equatorial; F21 on C20 axial | 2.20 |
| 4 | C1-C2-N3-N4 50°; C2-N3-N4-H27 -85°; C1-C2-C5-N6 74°; C11-C12-C13-O14 -84°; C12-C13-C15-C16 69°; C2 on C5 equatorial; Br8 on C7 equatorial; F10 on C9 equatorial; C13 on C12 axial; C13 on C15 equatorial; F21 on C20 axial; hydrogen bond N6-H···O14 2.19 Å | 2.41 |
| 5 | C1-C2-N3-N4 64°; C2-N3-N4-H27 24°; C1-C2-C5-N6 -60°; C11-C12-C13-O14 -27°; C12-C13-C15-C16 34°; hydrogen bond N3-H···O14 2.18 Å; hydrogen bond N4-H···N6 2.17 Å | 4.32 |

C=C(C)[C@@H](C=O)/C=C/[N+](=O)[O-]

| conformer | shape | ΔE (kcal/mol) |
| --- | --- | --- |
| 1 | C1-C2-C4-C5 103°; C2-C4-C5-O6 110°; C2-C4-C7-C8 109°; C7-C8-N9-O10 -178° | 0.00 |
| 2 | C1-C2-C4-C5 121°; C2-C4-C5-O6 129°; C2-C4-C7-C8 25°; C7-C8-N9-O10 178° | 0.05 |
| 3 | C1-C2-C4-C5 -110°; C2-C4-C5-O6 -103°; C2-C4-C7-C8 117°; C7-C8-N9-O10 -179° | 0.41 |
| 4 | C1-C2-C4-C5 106°; C2-C4-C5-O6 111°; C2-C4-C7-C8 -113°; C7-C8-N9-O10 0° | 0.45 |
| 5 | C1-C2-C4-C5 -38°; C2-C4-C5-O6 117°; C2-C4-C7-C8 -126°; C7-C8-N9-O10 -1° | 1.55 |

C=C(C)[C@@H](C=O)/C=C\[N+](=O)[O-]

| conformer | shape | ΔE (kcal/mol) |
| --- | --- | --- |
| 1 | C1-C2-C4-C5 107°; C2-C4-C5-O6 111°; C2-C4-C7-C8 85°; C7-C8-N9-O10 -179° | 0.00 |
| 2 | C1-C2-C4-C5 -29°; C2-C4-C5-O6 117°; C2-C4-C7-C8 101°; C7-C8-N9-O10 -10° | 0.08 |
| 3 | C1-C2-C4-C5 -87°; C2-C4-C5-O6 125°; C2-C4-C7-C8 71°; C7-C8-N9-O10 -175° | 0.25 |
| 4 | C1-C2-C4-C5 108°; C2-C4-C5-O6 96°; C2-C4-C7-C8 173°; C7-C8-N9-O10 1° | 1.14 |